# Bond strengths, computed (gas phase, 298.15 K, some bonds left out, from a machine-learned potential, ±2 kJ/mol)

## CS(=O)(=O)C1CCCCC1C#N

bond,radicals formed,bond dissociation enthalpy (kJ/mol)
C-S,C[S](=O)=O + N#CC1[CH]CCCC1,300
C-S,[CH3] + N#CC1CCCCC1[S](=O)=O,303
C-H,CS(=O)(=O)C1CCCC[C]1C#N + [H],374
C-H,CS(=O)(=O)[C]1CCCCC1C#N + [H],410
C-H,CS(=O)(=O)C1C[CH]CCC1C#N + [H],417
C-H,CS(=O)(=O)C1CC[CH]CC1C#N + [H],417
C-H,CS(=O)(=O)C1[CH]CCCC1C#N + [H],420
C-H,CS(=O)(=O)C1CCC[CH]C1C#N + [H],422
C-H,[CH2]S(=O)(=O)C1CCCCC1C#N + [H],437
C-C,CS(=O)(=O)C1[CH]CCCC1 + [C]#N,499

## CC(=O)OCNC(=O)NCC(F)(F)F

bond,radicals formed,bond dissociation enthalpy (kJ/mol)
C-O,CC([O])=O + [CH2]NC(=O)NCC(F)(F)F,367
C-N,CC(=O)OCNC([NH])=O + [CH2]C(F)(F)F,391
C-C,[CH2]NC(=O)NCOC(C)=O + F[C](F)F,391
C-H,CC(=O)OCNC(=O)N[CH]C(F)(F)F + [H],397
C-C,[CH3] + O=[C]OCNC(=O)NCC(F)(F)F,398
C-N,[CH2]OC(C)=O + [NH]C(=O)NCC(F)(F)F,402
C-N,CC(=O)OCN[C]=O + [NH]CC(F)(F)F,404
C-H,[CH2]C(=O)OCNC(=O)NCC(F)(F)F + [H],412
C-N,CC(=O)OC[NH] + O=[C]NCC(F)(F)F,412
C-H,CC(=O)O[CH]NC(=O)NCC(F)(F)F + [H],415
C-O,C[C]=O + [O]CNC(=O)NCC(F)(F)F,424
N-H,CC(=O)OCNC(=O)[N]CC(F)(F)F + [H],438
N-H,CC(=O)OC[N]C(=O)NCC(F)(F)F + [H],447
C-F,CC(=O)OCNC(=O)NC[C](F)F + [F],535

## COC(=O)CO[N+](=O)[O-]

bond,radicals formed,bond dissociation enthalpy (kJ/mol)
N-O,COC(=O)C[O] + O=[N+][O-],177
C-O,[CH2]C(=O)OC + [O][N+](=O)[O-],317
C-C,CO[C]=O + [CH2]O[N+](=O)[O-],379
C-O,[CH3] + [O]C(=O)CO[N+](=O)[O-],380
C-H,[CH2]OC(=O)CO[N+](=O)[O-] + [H],419
C-O,C[O] + O=[C]CO[N+](=O)[O-],423

## CC(=O)NCC(C#N)c1ccc(C)cc1

bond,radicals formed,bond dissociation enthalpy (kJ/mol)
C-C,[CH2]NC(C)=O + Cc1ccc([CH]C#N)cc1,279
C-H,CC(=O)NC[C](C#N)c1ccc(C)cc1 + [H],347
C-H,[CH2]c1ccc(C(C#N)CNC(C)=O)cc1 + [H],375
C-C,[CH3] + Cc1ccc(C(C#N)CN[C]=O)cc1,376
C-H,CC(=O)N[CH]C(C#N)c1ccc(C)cc1 + [H],403
C-C,CC(=O)NC[CH]C#N + Cc1cc[c]cc1,410
C-H,[CH2]C(=O)NCC(C#N)c1ccc(C)cc1 + [H],412
C-N,C[C]=O + Cc1ccc(C(C#N)C[NH])cc1,412
C-N,CC([NH])=O + [CH2]C(C#N)c1ccc(C)cc1,418
C-C,CC(=O)NCC(C#N)c1cc[c]cc1 + [CH3],434
C-C,CC(=O)NC[CH]c1ccc(C)cc1 + [C]#N,458
N-H,CC(=O)[N]CC(C#N)c1ccc(C)cc1 + [H],460
C-H,CC(=O)NCC(C#N)c1c[c]c(C)cc1 + [H],472
C-H,CC(=O)NCC(C#N)c1[c]cc(C)cc1 + [H],474

## COC(=O)CC(=O)Br

bond,radicals formed,bond dissociation enthalpy (kJ/mol)
C-Br,COC(=O)C[C]=O + [Br],286
C-C,CO[C]=O + [CH2]C(=O)Br,358
C-O,[CH3] + [O]C(=O)CC(=O)Br,378
C-H,COC(=O)[CH]C(=O)Br + [H],400
C-H,[CH2]OC(=O)CC(=O)Br + [H],419
C-O,C[O] + O=[C]CC(=O)Br,422

## C=CC(OC(=O)CB(O)O)Oc1ccccc1

bond,radicals formed,bond dissociation enthalpy (kJ/mol)
C-O,C=C[CH]OC(=O)CB(O)O + [O]c1ccccc1,227
C-O,C=C[CH]Oc1ccccc1 + [O]C(=O)CB(O)O,316
C-C,C=CC(O[C]=O)Oc1ccccc1 + [CH2]B(O)O,388
C-H,C=CC(OC(=O)[CH]B(O)O)Oc1ccccc1 + [H],396
C-O,C=CC([O])Oc1ccccc1 + O=[C]CB(O)O,412
C-O,C=CC([O])OC(=O)CB(O)O + [c]1ccccc1,418
C-C,[CH]=C + O=C(CB(O)O)O[CH]Oc1ccccc1,418
C-B,[CH2]C(=O)OC(C=C)Oc1ccccc1 + O[B]O,433
C-H,C=[C]C(OC(=O)CB(O)O)Oc1ccccc1 + [H],462
C-H,[CH]=CC(OC(=O)CB(O)O)Oc1ccccc1 + [H],463
C-H,C=CC(OC(=O)CB(O)O)Oc1c[c]ccc1 + [H],472
C-H,C=CC(OC(=O)CB(O)O)Oc1cc[c]cc1 + [H],473
C-H,C=CC(OC(=O)CB(O)O)Oc1[c]cccc1 + [H],474
O-H,C=CC(OC(=O)CB([O])O)Oc1ccccc1 + [H],499
B-O,C=CC(OC(=O)C[B]O)Oc1ccccc1 + [OH],640